## Geometry (computed, isolated molecules, Å, at the energy minimum)

### OCC/C=C/c1cccc(F)c1, C10H11FO

23
OCC/C=C/c1cccc(F)c1 C10H11FO
O 1.09 -2.36 -2.44
C 0.97 -1.21 -3.27
C 1.37 0.07 -2.53
C 0.44 0.34 -1.40
C 0.77 0.17 -0.11
C -0.11 0.37 1.05
C 0.32 -0.07 2.31
C -0.49 0.08 3.43
C -1.73 0.69 3.33
C -2.13 1.13 2.08
F -3.33 1.74 1.96
C -1.36 0.99 0.95
H 0.62 -2.17 -1.62
H 1.64 -1.39 -4.11
H -0.04 -1.12 -3.66
H 2.39 -0.04 -2.17
H 1.34 0.89 -3.25
H -0.57 0.63 -1.66
H 1.78 -0.14 0.12
H 1.28 -0.55 2.40
H -0.14 -0.27 4.39
H -2.37 0.83 4.18
H -1.73 1.38 0.01

Rotational constants (GHz): 1.993, 0.393, 0.357

### CCC(=O)OC(=O)COC, C6H10O4

20
CCC(=O)OC(=O)COC C6H10O4
C 0.03 0.51 2.89
C -0.55 1.15 1.65
C -0.94 0.13 0.62
O -0.79 -1.06 0.69
O -1.57 0.73 -0.44
C -1.58 0.08 -1.66
O -2.55 0.12 -2.35
C -0.28 -0.58 -2.06
O 0.80 0.07 -1.45
C 1.96 -0.75 -1.42
H -0.69 -0.16 3.36
H 0.31 1.28 3.62
H 0.92 -0.07 2.65
H 0.15 1.82 1.16
H -1.44 1.74 1.87
H -0.22 -0.53 -3.15
H -0.34 -1.63 -1.75
H 2.27 -1.02 -2.43
H 2.74 -0.17 -0.94
H 1.76 -1.66 -0.85

Rotational constants (GHz): 1.733, 1.052, 0.751

### c1cc(/N=N/c2nnn[nH]2)[nH]n1, C4H4N8

16
c1cc(/N=N/c2nnn[nH]2)[nH]n1 C4H4N8
C -1.06 3.02 -1.22
C -1.18 1.64 -1.43
C -0.39 1.08 -0.45
N -0.15 -0.26 -0.20
N 0.62 -0.46 0.78
C 0.84 -1.82 0.99
N 1.59 -2.30 1.95
N 1.53 -3.65 1.81
N 0.77 -3.98 0.81
N 0.32 -2.84 0.29
N 0.15 2.11 0.26
N -0.25 3.30 -0.19
H -1.51 3.83 -1.77
H -1.76 1.11 -2.17
H -0.29 -2.81 -0.51
H 0.77 2.04 1.04

Rotational constants (GHz): 4.619, 0.422, 0.387

### CP(C)N(C(=O)O)C(F)(F)F, C4H7F3NO2P

18
CP(C)N(C(=O)O)C(F)(F)F C4H7F3NO2P
C 0.44 -2.03 0.63
P -0.50 -1.06 -0.61
C -2.03 -0.70 0.33
N 0.34 0.51 -0.53
C 0.54 1.18 0.67
O 0.19 0.77 1.75
O 1.18 2.35 0.51
C 0.82 1.10 -1.73
F 0.55 0.32 -2.77
F 2.14 1.28 -1.70
F 0.26 2.29 -1.97
H 1.45 -2.17 0.27
H -0.04 -3.01 0.68
H 0.44 -1.57 1.61
H -1.84 -0.34 1.33
H -2.62 0.02 -0.23
H -2.59 -1.63 0.37
H 1.26 2.71 1.40

Rotational constants (GHz): 1.314, 0.852, 0.667